**Computed proton affinities (isolated molecules, 298.15 K, ±0.5 kcal/mol)**

**CC(=O)OCC#CCC(C)(C)C**

ion formed,atom,proton affinity (kcal/mol)
CC(=[OH+])OCC#CCC(C)(C)C,O,203.1
CC(=O)[OH+]CC#CCC(C)(C)C,O,182.9

**COCC(O)CP(=O)(O)O**

ion formed,atom,proton affinity (kcal/mol)
COCC(O)CP(O)(O)=[OH+],O,219.2

**FCC=NCCl**

ion formed,atom,proton affinity (kcal/mol)
FCC=[NH+]CCl,N,211.1

**O=CCC=CC(=O)CC(F)(F)F**

ion formed,atom,proton affinity (kcal/mol)
O=CCC=CC(=[OH+])CC(F)(F)F,O,202.9

**ON1CCCO1**

ion formed,atom,proton affinity (kcal/mol)
O[NH+]1CCCO1,N,206.3

**O=COCCC1CO1**

ion formed,atom,proton affinity (kcal/mol)
O=COCCC1C[OH+]1,O,204.8